**Effects of one substituent, calculated (gas phase, 298.15 K, from a machine-learned potential, ±0.6 kcal/mol)**

Bond dissociation enthalpy

substituent: molecule | product | bond dissociation enthalpy (kcal/mol)
methyl: Cc1cccc(NC(=O)CF)c1 | Cc1cccc([NH])c1 + O=[C]CF | 87.0
benzyl: O=C(CF)Nc1cccc(Cc2ccccc2)c1 | O=[C]CF + [NH]c1cccc(Cc2ccccc2)c1 | 87.0
cyclopropyl: O=C(CF)Nc1cccc(C2CC2)c1 | O=[C]CF + [NH]c1cccc(C2CC2)c1 | 87.1
H: O=C(CF)Nc1ccccc1 | O=[C]CF + [NH]c1ccccc1 | 87.1
aminomethyl: NCc1cccc(NC(=O)CF)c1 | [NH]c1cccc(CN)c1 + O=[C]CF | 87.1
hydroxymethyl: O=C(CF)Nc1cccc(CO)c1 | O=[C]CF + [NH]c1cccc(CO)c1 | 87.2
tert-butyl: CC(C)(C)c1cccc(NC(=O)CF)c1 | CC(C)(C)c1cccc([NH])c1 + O=[C]CF | 87.2
acetoxy: CC(=O)Oc1cccc(NC(=O)CF)c1 | CC(=O)Oc1cccc([NH])c1 + O=[C]CF | 87.3
isopropyl: CC(C)c1cccc(NC(=O)CF)c1 | CC(C)c1cccc([NH])c1 + O=[C]CF | 87.3
vinyl: C=Cc1cccc(NC(=O)CF)c1 | C=Cc1cccc([NH])c1 + O=[C]CF | 87.3
chloro: O=C(CF)Nc1cccc(Cl)c1 | O=[C]CF + [NH]c1cccc(Cl)c1 | 87.4
methylthio: CSc1cccc(NC(=O)CF)c1 | CSc1cccc([NH])c1 + O=[C]CF | 87.4
fluoro: O=C(CF)Nc1cccc(F)c1 | O=[C]CF + [NH]c1cccc(F)c1 | 87.5
hydroxy: O=C(CF)Nc1cccc(O)c1 | O=[C]CF + [NH]c1cccc(O)c1 | 87.6
carbamoyl: NC(=O)c1cccc(NC(=O)CF)c1 | [NH]c1cccc(C(N)=O)c1 + O=[C]CF | 87.8
acetamido: CC(=O)Nc1cccc(NC(=O)CF)c1 | CC(=O)Nc1cccc([NH])c1 + O=[C]CF | 87.9
carboxy: O=C(CF)Nc1cccc(C(=O)O)c1 | O=[C]CF + [NH]c1cccc(C(=O)O)c1 | 87.9
cyano: N#Cc1cccc(NC(=O)CF)c1 | N#Cc1cccc([NH])c1 + O=[C]CF | 88.1
methylsulfonyl: CS(=O)(=O)c1cccc(NC(=O)CF)c1 | CS(=O)(=O)c1cccc([NH])c1 + O=[C]CF | 88.1
nitro: O=C(CF)Nc1cccc([N+](=O)[O-])c1 | O=[C]CF + [NH]c1cccc([N+](=O)[O-])c1 | 88.2

Deprotonation enthalpy

substituent: molecule | product | deprotonation enthalpy (kcal/mol)
carboxy: C=Cc1cccc(C(=O)CC(=O)O)c1 | C=Cc1cccc(C(=O)[CH-]C(=O)O)c1 | 326.0
nitro: C=Cc1cccc(C(=O)C[N+](=O)[O-])c1 | C=Cc1cccc(C(=O)[CH-][N+](=O)[O-])c1 | 331.4
formyl: C=Cc1cccc(C(=O)CC=O)c1 | C=Cc1cccc(C(=O)[CH-]C=O)c1 | 333.3
carbamoyl: C=Cc1cccc(C(=O)CC(N)=O)c1 | C=Cc1cccc(C(=O)[CH-]C(N)=O)c1 | 335.8
acetyl: C=Cc1cccc(C(=O)CC(C)=O)c1 | C=Cc1cccc(C(=O)[CH-]C(C)=O)c1 | 336.9
ethynyl: C#CCC(=O)c1cccc(C=C)c1 | C#C[CH-]C(=O)c1cccc(C=C)c1 | 344.7
acetamido: C=Cc1cccc(C(=O)CNC(C)=O)c1 | C=Cc1cccc(C(=O)[CH-]NC(C)=O)c1 | 345.8
vinyl: C=CCC(=O)c1cccc(C=C)c1 | C=C[CH-]C(=O)c1cccc(C=C)c1 | 345.9
mercapto: C=Cc1cccc(C(=O)CS)c1 | C=Cc1cccc(C(=O)[CH-]S)c1 | 347.7
methylthio: C=Cc1cccc(C(=O)CSC)c1 | C=Cc1cccc(C(=O)[CH-]SC)c1 | 350.2
hydroxymethyl: C=Cc1cccc(C(=O)CCO)c1 | C=Cc1cccc(C(=O)[CH-]CO)c1 | 351.4
hydroxy: C=Cc1cccc(C(=O)CO)c1 | C=Cc1cccc(C(=O)[CH-]O)c1 | 352.5
acetoxy: C=Cc1cccc(C(=O)COC(C)=O)c1 | C=Cc1cccc(C(=O)[CH-]OC(C)=O)c1 | 353.4
benzyl: C=Cc1cccc(C(=O)CCc2ccccc2)c1 | C=Cc1cccc(C(=O)[CH-]Cc2ccccc2)c1 | 354.2
fluoro: C=Cc1cccc(C(=O)CF)c1 | C=Cc1cccc(C(=O)[CH-]F)c1 | 355.7
tert-butyl: C=Cc1cccc(C(=O)CC(C)(C)C)c1 | C=Cc1cccc(C(=O)[CH-]C(C)(C)C)c1 | 356.0
amino: C=Cc1cccc(C(=O)CN)c1 | C=Cc1cccc(C(=O)[CH-]N)c1 | 356.2
cyclopropyl: C=Cc1cccc(C(=O)CC2CC2)c1 | C=Cc1cccc(C(=O)[CH-]C2CC2)c1 | 357.0
dimethylamino: C=Cc1cccc(C(=O)CN(C)C)c1 | C=Cc1cccc(C(=O)[CH-]N(C)C)c1 | 357.6
methyl: C=Cc1cccc(C(=O)CC)c1 | C=Cc1cccc(C(=O)[CH-]C)c1 | 360.3

Proton affinity

substituent: molecule | product | proton affinity (kcal/mol)
mercapto: COC(=O)C1CCN(S)CC1 | COC(=O)C1CC[NH+](S)CC1 | 220.7
methoxy: COC(=O)C1CCN(OC)CC1 | COC(=O)C1CC[NH+](OC)CC1 | 226.3
methylthio: COC(=O)C1CCN(SC)CC1 | COC(=O)C1CC[NH+](SC)CC1 | 226.3
acetoxy: COC(=O)C1CCN(OC(C)=O)CC1 | COC(=O)C1CC[NH+](OC(C)=O)CC1 | 226.6
phenyl: COC(=O)C1CCN(c2ccccc2)CC1 | COC(=O)C1CC[NH+](c2ccccc2)CC1 | 233.0
benzyl: COC(=O)C1CCN(Cc2ccccc2)CC1 | COC(=O)C1CC[NH+](Cc2ccccc2)CC1 | 233.5
dimethylamino: COC(=O)C1CCN(N(C)C)CC1 | COC(=O)C1CC[NH+](N(C)C)CC1 | 233.8
ethyl: CCN1CCC(C(=O)OC)CC1 | CC[NH+]1CCC(C(=O)OC)CC1 | 236.3
methyl: COC(=O)C1CCN(C)CC1 | COC(=O)C1CC[NH+](C)CC1 | 237.3